**Electron affinities of radicals, calculated (isolated molecules, 298.15 K, from a machine-learned potential, ±0.5 kcal/mol)**

| radical | anion | electron affinity (kcal/mol) |
| --- | --- | --- |
| COOC1CC([S])CO1 | COOC1CC([S-])CO1 | 57.6 |